# Computed reaction thermochemistry (gas phase, 298.15 K, from a machine-learned potential, ±0.03 eV)

reaction: type; heat of reaction (eV); Gibbs energy of reaction (eV)
FC(F)c1ccn[nH]1 + chlorine, ClCl = FC(F)c1cc(Cl)n[nH]1 + hydrogen chloride, Cl: chlorination of the aromatic ring; -1.161; -1.136
Fc1cc(Br)[nH]n1 + nitric acid, O[N+](=O)[O-] = O=[N+]([O-])c1c(F)n[nH]c1Br + water, O: nitration of the aromatic ring with nitric acid; -0.903; -0.844